Conformers, calculated (gas phase, atoms numbered as in the SMILES, hydrogens last, ±0.1 kcal/mol)

NC/C=C/C=C\c1ccc(C(F)(F)F)cc1

| conformer | shape | ΔE (kcal/mol) |
| --- | --- | --- |
| 1 | H17-N1-C2-C3 68°; N1-C2-C3-C4 4°; C3-C4-C5-C6 -175°; C5-C6-C7-C8 -143°; C9-C10-C11-F12 -141° | 0.00 |
| 2 | H17-N1-C2-C3 -174°; N1-C2-C3-C4 -123°; C3-C4-C5-C6 178°; C5-C6-C7-C8 140°; C9-C10-C11-F12 -53° | 0.10 |
| 3 | H17-N1-C2-C3 -59°; N1-C2-C3-C4 2°; C3-C4-C5-C6 177°; C5-C6-C7-C8 -42°; C9-C10-C11-F12 -167° | 0.13 |
| 4 | H17-N1-C2-C3 53°; N1-C2-C3-C4 -116°; C3-C4-C5-C6 177°; C5-C6-C7-C8 141°; C9-C10-C11-F12 -49° | 0.24 |
| 5 | H17-N1-C2-C3 -178°; N1-C2-C3-C4 -123°; C3-C4-C5-C6 -176°; C5-C6-C7-C8 -142°; C9-C10-C11-F12 -139° | 1.60 |

NC/C=C/C=C/c1ccc(N)cc1

| conformer | shape | ΔE (kcal/mol) |
| --- | --- | --- |
| 1 | H14-N1-C2-C3 177°; N1-C2-C3-C4 124°; C3-C4-C5-C6 -179°; C5-C6-C7-C8 2°; C9-C10-N11-H24 27° | 0.00 |
| 2 | H14-N1-C2-C3 -52°; N1-C2-C3-C4 117°; C3-C4-C5-C6 180°; C5-C6-C7-C8 -3°; C9-C10-N11-H24 27° | 0.03 |
| 3 | H14-N1-C2-C3 -59°; N1-C2-C3-C4 1°; C3-C4-C5-C6 -180°; C5-C6-C7-C8 -2°; C9-C10-N11-H24 -158° | 0.13 |
| 4 | H14-N1-C2-C3 176°; N1-C2-C3-C4 -7°; C3-C4-C5-C6 180°; C5-C6-C7-C8 -4°; C9-C10-N11-H24 156° | 0.44 |
| 5 | H14-N1-C2-C3 -57°; N1-C2-C3-C4 -120°; C3-C4-C5-C6 180°; C5-C6-C7-C8 1°; C9-C10-N11-H24 -157° | 1.65 |